Relaxed molecules, computed positions (Å). Atoms in the order of the SMILES, hydrogens last

**COc1ccc(C[C@H](N)c2ccco2)cc1**

| atom | x (Å) | y (Å) | z (Å) |
| --- | --- | --- | --- |
| C1 | 0.075 | -1.352 | 4.500 |
| O2 | -0.198 | -0.040 | 4.054 |
| C3 | -0.505 | 0.111 | 2.736 |
| C4 | -0.575 | -0.932 | 1.819 |
| C5 | -0.896 | -0.653 | 0.490 |
| C6 | -1.153 | 0.642 | 0.057 |
| C7 | -1.434 | 0.944 | -1.387 |
| C8 | -0.161 | 1.279 | -2.177 |
| N9 | -0.546 | 1.676 | -3.532 |
| C10 | 0.819 | 0.155 | -2.123 |
| C11 | 2.066 | 0.023 | -1.604 |
| C12 | 2.467 | -1.332 | -1.845 |
| C13 | 1.433 | -1.917 | -2.493 |
| O14 | 0.416 | -1.029 | -2.673 |
| C15 | -1.078 | 1.673 | 0.998 |
| C16 | -0.760 | 1.418 | 2.321 |
| H17 | 0.313 | -1.267 | 5.555 |
| H18 | -0.793 | -2.002 | 4.376 |
| H19 | 0.926 | -1.782 | 3.969 |
| H20 | -0.385 | -1.951 | 2.114 |
| H21 | -0.938 | -1.470 | -0.220 |
| H22 | -1.917 | 0.088 | -1.864 |
| H23 | -2.108 | 1.795 | -1.480 |
| H24 | 0.321 | 2.135 | -1.701 |
| H25 | -0.975 | 0.887 | -4.001 |
| H26 | 0.280 | 1.909 | -4.069 |
| H27 | 2.621 | 0.792 | -1.097 |
| H28 | 3.396 | -1.801 | -1.575 |
| H29 | 1.271 | -2.903 | -2.887 |
| H30 | -1.277 | 2.691 | 0.687 |
| H31 | -0.706 | 2.215 | 3.049 |

Bonds of each atom but hydrogen, with their lengths:
C1: O2 1.412, H17 1.085, H18 1.091, H19 1.091
O2: C1 1.412, C3 1.362
C3: O2 1.362, C4 1.391, C16 1.395
C4: C3 1.391, C5 1.395, H20 1.078
C5: C4 1.395, C6 1.389, H21 1.083
C6: C5 1.389, C7 1.502, C15 1.398
C7: C6 1.502, C8 1.535, H22 1.092, H23 1.090
C8: C7 1.535, N9 1.464, C10 1.492, H24 1.092
N9: C8 1.464, H25 1.013, H26 1.012
C10: C8 1.492, C11 1.357, O14 1.366
C11: C10 1.357, C12 1.433, H27 1.075
C12: C11 1.433, C13 1.353, H28 1.075
C13: C12 1.353, O14 1.362, H29 1.074
O14: C10 1.366, C13 1.362
C15: C6 1.398, C16 1.384, H30 1.083
C16: C3 1.395, C15 1.384, H31 1.081

Aromatic bonds: C3:C4, C3:C16, C4:C5, C5:C6, C6:C15, C10:C11, C10:O14, C11:C12, C12:C13, C13:O14, C15:C16

C8 [C@H]: H24, N9, C10 anticlockwise seen from C7

**F[C@H](Cl)[C@H]1CO1**

| atom | x (Å) | y (Å) | z (Å) |
| --- | --- | --- | --- |
| F1 | 1.713 | -1.129 | 1.009 |
| C2 | 0.447 | -0.955 | 0.544 |
| Cl3 | -0.011 | -2.383 | -0.404 |
| C4 | 0.382 | 0.260 | -0.321 |
| C5 | -0.855 | 1.028 | -0.384 |
| O6 | 0.257 | 1.483 | 0.395 |
| H7 | -0.229 | -0.885 | 1.393 |
| H8 | 1.074 | 0.269 | -1.155 |
| H9 | -1.712 | 0.702 | 0.191 |
| H10 | -1.065 | 1.611 | -1.270 |

Bonds of each atom but hydrogen, with their lengths:
F1: C2 1.360
C2: F1 1.360, Cl3 1.774, C4 1.493, H7 1.088
Cl3: C2 1.774
C4: C2 1.493, C5 1.457, O6 1.423, H8 1.084
C5: C4 1.457, O6 1.432, H9 1.082, H10 1.081
O6: C4 1.423, C5 1.432

C2 [C@H]: H7, Cl3, C4 anticlockwise seen from F1

**CSC/C(=N\O)OC(C)=O**

| atom | x (Å) | y (Å) | z (Å) |
| --- | --- | --- | --- |
| C1 | -0.796 | -1.818 | 1.503 |
| S2 | 0.912 | -1.247 | 1.528 |
| C3 | 1.244 | -1.243 | -0.249 |
| C4 | 0.402 | -0.256 | -0.976 |
| N5 | -0.508 | -0.464 | -1.838 |
| O6 | -0.689 | -1.834 | -2.068 |
| O7 | 0.685 | 1.067 | -0.706 |
| C8 | -0.220 | 1.764 | 0.059 |
| C9 | 0.301 | 3.141 | 0.317 |
| O10 | -1.249 | 1.302 | 0.453 |
| H11 | -1.093 | -1.936 | 2.541 |
| H12 | -0.868 | -2.778 | 0.997 |
| H13 | -1.437 | -1.080 | 1.025 |
| H14 | 1.103 | -2.236 | -0.666 |
| H15 | 2.289 | -0.954 | -0.351 |
| H16 | -1.394 | -1.831 | -2.718 |
| H17 | 1.163 | 3.070 | 0.977 |
| H18 | 0.628 | 3.597 | -0.614 |
| H19 | -0.475 | 3.736 | 0.785 |

Bonds of each atom but hydrogen, with their lengths:
C1: S2 1.801, H11 1.086, H12 1.088, H13 1.088
S2: C1 1.801, C3 1.808
C3: S2 1.808, C4 1.487, H14 1.086, H15 1.089
C4: C3 1.487, N5 1.271, O7 1.380
N5: C4 1.271, O6 1.401
O6: N5 1.401, H16 0.959
O7: C4 1.380, C8 1.375
C8: O7 1.375, C9 1.495, O10 1.195
C9: C8 1.495, H17 1.088, H18 1.087, H19 1.084
O10: C8 1.195

Double bonds: C4=N5, C8=O10

C4=N5 E: O7 and O6 on opposite sides